Conformers, computed (gas phase, atoms numbered as in the SMILES, hydrogens last, ±0.4 kJ/mol)

**O=S(=O)(N[C@@]1(C(F)(F)F)CCCCNCC1)c1cnccc1F**

conformer	shape	ΔE (kJ/mol)
1	O1-S2-N4-C5 45°; S2-N4-C5-C6 110°; N4-C5-C6-F7 -69°; O1-S2-C17-C18 6°	0.0
2	O1-S2-N4-C5 34°; S2-N4-C5-C6 74°; N4-C5-C6-F7 51°; O1-S2-C17-C18 9°	9.0
3	O1-S2-N4-C5 -168°; S2-N4-C5-C6 -96°; N4-C5-C6-F7 -178°; O1-S2-C17-C18 -18°	10.2
4	O1-S2-N4-C5 -152°; S2-N4-C5-C6 -65°; N4-C5-C6-F7 -171°; O1-S2-C17-C18 126°; hydrogen bond N4-H···N14 2.15 Å	10.4
5	O1-S2-N4-C5 -166°; S2-N4-C5-C6 103°; N4-C5-C6-F7 57°; O1-S2-C17-C18 129°	12.6

**O=S(=O)(N[C@@]1(C(F)F)CCS[C@@H]2NCCC[C@H]21)c1ccccc1**

conformer	shape	ΔE (kJ/mol)
1	O1-S2-N4-C5 58°; S2-N4-C5-C6 72°; N4-C5-C6-F7 175°; O1-S2-C18-C19 -3°; N4 on C5 axial; C6 on C5 equatorial; N13 on C12 equatorial; C16 on C17 equatorial; S11 on C12 equatorial; C5 on C17 equatorial	0.0
2	O1-S2-N4-C5 -27°; S2-N4-C5-C6 -165°; N4-C5-C6-F7 61°; O1-S2-C18-C19 168°	3.2
3	O1-S2-N4-C5 22°; S2-N4-C5-C6 -73°; N4-C5-C6-F7 -176°; O1-S2-C18-C19 -171°	7.4
4	O1-S2-N4-C5 75°; S2-N4-C5-C6 -161°; N4-C5-C6-F7 -59°; O1-S2-C18-C19 12°	10.9
5	O1-S2-N4-C5 -179°; S2-N4-C5-C6 179°; N4-C5-C6-F7 54°; O1-S2-C18-C19 142°	12.9

**O=S(=O)(N[C@@]1(C(F)F)CCS[C@H]2NCCC[C@@H]21)c1ccccc1**

conformer	shape	ΔE (kJ/mol)
1	O1-S2-N4-C5 57°; S2-N4-C5-C6 -158°; N4-C5-C6-F7 -50°; O1-S2-C18-C19 168°; N4 on C5 equatorial; C6 on C5 axial; N13 on C12 equatorial; C16 on C17 equatorial; S11 on C12 equatorial; C5 on C17 equatorial	0.0
2	O1-S2-N4-C5 55°; S2-N4-C5-C6 -42°; N4-C5-C6-F7 -161°; O1-S2-C18-C19 172°; N4 on C5 equatorial; C6 on C5 axial; N13 on C12 equatorial; C16 on C17 equatorial; S11 on C12 equatorial; C5 on C17 equatorial	5.2
3	O1-S2-N4-C5 19°; S2-N4-C5-C6 174°; N4-C5-C6-F7 -179°; O1-S2-C18-C19 -2°	6.8
4	O1-S2-N4-C5 -131°; S2-N4-C5-C6 -51°; N4-C5-C6-F7 -43°; O1-S2-C18-C19 -33°; N4 on C5 equatorial; C6 on C5 axial; N13 on C12 equatorial; C16 on C17 equatorial; S11 on C12 equatorial; C5 on C17 equatorial	9.3
5	O1-S2-N4-C5 -161°; S2-N4-C5-C6 66°; N4-C5-C6-F7 57°; O1-S2-C18-C19 124°	11.3

**O=S(=O)(N[C@@]1(C(F)F)CCS[C@H]2NCCC[C@H]21)c1ccccc1**

conformer	shape	ΔE (kJ/mol)
1	O1-S2-N4-C5 150°; S2-N4-C5-C6 58°; N4-C5-C6-F7 -180°; O1-S2-C18-C19 48°; N4 on C5 equatorial; C6 on C5 axial; N13 on C12 equatorial; C16 on C17 axial; S11 on C12 axial; C5 on C17 equatorial	0.0
2	O1-S2-N4-C5 164°; S2-N4-C5-C6 69°; N4-C5-C6-F7 49°; O1-S2-C18-C19 -138°; N4 on C5 equatorial; C6 on C5 axial; N13 on C12 equatorial; C16 on C17 axial; S11 on C12 axial; C5 on C17 equatorial	0.4
3	O1-S2-N4-C5 -55°; S2-N4-C5-C6 47°; N4-C5-C6-F7 -86°; O1-S2-C18-C19 16°; N4 on C5 equatorial; C6 on C5 axial; N13 on C12 equatorial; C16 on C17 axial; S11 on C12 axial; C5 on C17 equatorial	3.6
4	O1-S2-N4-C5 153°; S2-N4-C5-C6 72°; N4-C5-C6-F7 -72°; O1-S2-C18-C19 -128°; N4 on C5 equatorial; C6 on C5 axial; N13 on C12 equatorial; C16 on C17 axial; S11 on C12 axial; C5 on C17 equatorial	5.1
5	O1-S2-N4-C5 31°; S2-N4-C5-C6 67°; N4-C5-C6-F7 54°; O1-S2-C18-C19 17°; N4 on C5 equatorial; C6 on C5 axial; N13 on C12 equatorial; C16 on C17 axial; S11 on C12 axial; C5 on C17 equatorial	9.2

**O=S(=O)(N[C@@]1(/C=C/c2ccccc2)CCCN1)c1ccns1**

conformer	shape	ΔE (kJ/mol)
1	O1-S2-N4-C5 173°; S2-N4-C5-C6 61°; N4-C5-C6-C7 -131°; C6-C7-C8-C9 3°; O1-S2-C18-C19 -145°; hydrogen bond N17-H···O3 2.21 Å	0.0
2	O1-S2-N4-C5 -51°; S2-N4-C5-C6 -64°; N4-C5-C6-C7 -91°; C6-C7-C8-C9 167°; O1-S2-C18-C19 -178°	10.1
3	O1-S2-N4-C5 -158°; S2-N4-C5-C6 -64°; N4-C5-C6-C7 132°; C6-C7-C8-C9 -165°; O1-S2-C18-C19 -52°	11.4
4	O1-S2-N4-C5 172°; S2-N4-C5-C6 -76°; N4-C5-C6-C7 -95°; C6-C7-C8-C9 1°; O1-S2-C18-C19 -43°	13.5
5	O1-S2-N4-C5 14°; S2-N4-C5-C6 -68°; N4-C5-C6-C7 -101°; C6-C7-C8-C9 -171°; O1-S2-C18-C19 175°	15.8

**O=S(=O)(N[C@@]1(/C=C\c2ccccc2)CCCN1)c1ccns1**

conformer	shape	ΔE (kJ/mol)
1	O1-S2-N4-C5 145°; S2-N4-C5-C6 50°; N4-C5-C6-C7 71°; C6-C7-C8-C9 165°; O1-S2-C18-C19 -149°	0.0
2	O1-S2-N4-C5 -17°; S2-N4-C5-C6 75°; N4-C5-C6-C7 38°; C6-C7-C8-C9 72°; O1-S2-C18-C19 -11°	0.0
3	O1-S2-N4-C5 -146°; S2-N4-C5-C6 68°; N4-C5-C6-C7 58°; C6-C7-C8-C9 -88°; O1-S2-C18-C19 124°	0.6
4	O1-S2-N4-C5 -147°; S2-N4-C5-C6 69°; N4-C5-C6-C7 41°; C6-C7-C8-C9 -110°; O1-S2-C18-C19 -45°	0.8
5	O1-S2-N4-C5 -158°; S2-N4-C5-C6 67°; N4-C5-C6-C7 71°; C6-C7-C8-C9 -78°; O1-S2-C18-C19 111°	5.8